# Enthalpies of homolysis (computed, isolated molecules, 298.15 K, ±0.5 kcal/mol)

## FC(Cl)OC(F)(F)F

bond	radicals formed	enthalpy of homolysis (kcal/mol)
C-F	[F] + FC(F)(F)O[CH]Cl	114.4
C-Cl	F[CH]OC(F)(F)F + [Cl]	84.2
C-O	F[CH]Cl + [O]C(F)(F)F	98.6
C-O	[O]C(F)Cl + F[C](F)F	100.5
C-F	F[C](F)OC(F)Cl + [F]	127.6
C-H	F[C](Cl)OC(F)(F)F + [H]	100.8

## CC(=O)Oc1cnc(C(C)C)nc1

bond	radicals formed	enthalpy of homolysis (kcal/mol)
C-C	[CH3] + CC(C)c1ncc(O[C]=O)cn1	95.2
C-O	C[C]=O + CC(C)c1ncc([O])cn1	76.8
C-O	CC([O])=O + CC(C)c1nc[c]cn1	99.8
C-C	CC(=O)Oc1cn[c]nc1 + C[CH]C	101.3
C-C	C[CH]c1ncc(OC(C)=O)cn1 + [CH3]	77.8
C-H	[CH2]C(=O)Oc1cnc(C(C)C)nc1 + [H]	98.5
C-H	CC(=O)Oc1[c]nc(C(C)C)nc1 + [H]	106.5
C-H	C[C](C)c1ncc(OC(C)=O)cn1 + [H]	85.8
C-H	[CH2]C(C)c1ncc(OC(C)=O)cn1 + [H]	102.5

## FC(F)(F)c1ccc(C=CC2CC2Cl)cc1

bond	radicals formed	enthalpy of homolysis (kcal/mol)
C-F	[F] + F[C](F)c1ccc(C=CC2CC2Cl)cc1	118.6
C-C	F[C](F)F + ClC1CC1C=Cc1cc[c]cc1	111.1
C-C	FC(F)(F)c1cc[c]cc1 + [CH]=CC1CC1Cl	118.4
C-C	[CH]=Cc1ccc(C(F)(F)F)cc1 + ClC1[CH]C1	110.3
C-Cl	FC(F)(F)c1ccc(C=CC2[CH]C2)cc1 + [Cl]	92.3
C-H	FC(F)(F)c1[c]cc(C=CC2CC2Cl)cc1 + [H]	114.0
C-H	FC(F)(F)c1c[c]c(C=CC2CC2Cl)cc1 + [H]	112.7
C-H	FC(F)(F)c1ccc([C]=CC2CC2Cl)cc1 + [H]	104.5
C-H	FC(F)(F)c1ccc(C=[C]C2CC2Cl)cc1 + [H]	107.4
C-H	FC(F)(F)c1ccc(C=C[C]2CC2Cl)cc1 + [H]	91.0
C-H	FC(F)(F)c1ccc(C=CC2[CH]C2Cl)cc1 + [H]	107.5
C-H	FC(F)(F)c1ccc(C=CC2C[C]2Cl)cc1 + [H]	104.1

## C[Si](C)(C)C1CNCN1

bond	radicals formed	enthalpy of homolysis (kcal/mol)
C-Si	[CH3] + C[Si](C)C1CNCN1	93.2
C-Si	C[Si](C)C + [CH]1CNCN1	81.0
C-H	[CH2][Si](C)(C)C1CNCN1 + [H]	101.3
C-H	C[Si](C)(C)[C]1CNCN1 + [H]	85.4
C-H	C[Si](C)(C)C1[CH]NCN1 + [H]	91.6
N-H	C[Si](C)(C)C1C[N]CN1 + [H]	91.4
C-H	C[Si](C)(C)C1CN[CH]N1 + [H]	90.9
N-H	C[Si](C)(C)C1CNC[N]1 + [H]	88.8

## COC(=O)c1ccnc(S(C)(=O)=O)c1

bond	radicals formed	enthalpy of homolysis (kcal/mol)
C-O	[CH3] + CS(=O)(=O)c1cc(C([O])=O)ccn1	90.2
C-O	C[O] + CS(=O)(=O)c1cc([C]=O)ccn1	102.7
C-C	CO[C]=O + CS(=O)(=O)c1c[c]ccn1	105.8
C-S	COC(=O)c1c[c]ncc1 + C[S](=O)=O	76.4
C-S	COC(=O)c1ccnc([S](=O)=O)c1 + [CH3]	73.2
C-H	[CH2]OC(=O)c1ccnc(S(C)(=O)=O)c1 + [H]	99.7
C-H	COC(=O)c1[c]cnc(S(C)(=O)=O)c1 + [H]	115.6
C-H	COC(=O)c1c[c]nc(S(C)(=O)=O)c1 + [H]	109.2
C-H	[CH2]S(=O)(=O)c1cc(C(=O)OC)ccn1 + [H]	104.8
C-H	COC(=O)c1[c]c(S(C)(=O)=O)ncc1 + [H]	117.0

## NCc1cnccc1C(=O)O

bond	radicals formed	enthalpy of homolysis (kcal/mol)
C-N	[NH2] + [CH2]c1cnccc1C(=O)O	75.4
C-C	[CH2]N + O=C(O)c1[c]cncc1	98.4
C-C	NCc1[c]ccnc1 + O=[C]O	105.8
C-O	NCc1cnccc1[C]=O + [OH]	111.2
N-H	[NH]Cc1cnccc1C(=O)O + [H]	103.1
C-H	N[CH]c1cnccc1C(=O)O + [H]	78.1
C-H	NCc1[c]nccc1C(=O)O + [H]	107.0
C-H	NCc1cn[c]cc1C(=O)O + [H]	108.2
C-H	NCc1cnc[c]c1C(=O)O + [H]	115.4
O-H	NCc1cnccc1C([O])=O + [H]	111.9

## CCCC(=O)N(C)CCC(C)=O

bond	radicals formed	enthalpy of homolysis (kcal/mol)
C-C	[CH3] + [CH2]CC(=O)N(C)CCC(C)=O	90.3
C-C	[CH2]C + [CH2]C(=O)N(C)CCC(C)=O	85.6
C-C	[CH2]CC + CC(=O)CCN(C)[C]=O	85.7
C-N	CCC[C]=O + C[N]CCC(C)=O	91.3
C-N	CCCC(=O)[N]CCC(C)=O + [CH3]	89.9
C-N	CCCC(=O)[N]C + [CH2]CC(C)=O	91.1
C-C	[CH2]N(C)C(=O)CCC + [CH2]C(C)=O	78.9
C-C	[CH2]CN(C)C(=O)CCC + C[C]=O	85.8
C-C	CCCC(=O)N(C)CC[C]=O + [CH3]	86.0
C-H	[CH2]CCC(=O)N(C)CCC(C)=O + [H]	101.8
C-H	C[CH]CC(=O)N(C)CCC(C)=O + [H]	98.7
C-H	CC[CH]C(=O)N(C)CCC(C)=O + [H]	94.3
C-H	[CH2]N(CCC(C)=O)C(=O)CCC + [H]	93.2
C-H	CCCC(=O)N(C)[CH]CC(C)=O + [H]	94.8
C-H	CCCC(=O)N(C)C[CH]C(C)=O + [H]	93.8
C-H	[CH2]C(=O)CCN(C)C(=O)CCC + [H]	96.6

## NCC1CC(C=O)C(=O)O1

bond	radicals formed	enthalpy of homolysis (kcal/mol)
C-N	[NH2] + [CH2]C1CC(C=O)C(=O)O1	88.5
C-C	[CH2]N + O=CC1C[CH]OC1=O	84.4
C-C	NCC1C[CH]C(=O)O1 + [CH]=O	77.3
N-H	[NH]CC1CC(C=O)C(=O)O1 + [H]	100.7
C-H	N[CH]C1CC(C=O)C(=O)O1 + [H]	92.7
C-H	NC[C]1CC(C=O)C(=O)O1 + [H]	98.2
C-H	NCC1[CH]C(C=O)C(=O)O1 + [H]	100.2
C-H	NCC1C[C](C=O)C(=O)O1 + [H]	87.8
C-H	NCC1CC([C]=O)C(=O)O1 + [H]	91.9